Computed vibrations of C#C[C@]1(/C=N/O)COCC[C@]1(C[C@H]1C[C@@H]1C(N)=O)N(N)C(F)(F)F, C14H19F3N4O3 (isolated molecules, harmonic):

Frequencies (harmonic, cm-1): 43, 54, 66, 68, 72, 85, 108, 118, 129, 145, 156, 178, 191, 199, 209, 221, 235, 254, 264, 300, 325, 335, 352, 362, 380, 389, 395, 410, 427, 442, 458, 468, 479, 493, 540, 553, 578, 583, 601, 614, 626, 633, 647, 655, 658, 686, 751, 754, 785, 815, 829, 881, 888, 901, 924, 935, 960, 968, 972, 986, 1006, 1009, 1037, 1060, 1072, 1088, 1105, 1112, 1120, 1131, 1148, 1157, 1172, 1176, 1189, 1213, 1227, 1230, 1247, 1271, 1277, 1287, 1302, 1304, 1324, 1333, 1349, 1364, 1375, 1386, 1409, 1417, 1434, 1457, 1495, 1501, 1504, 1509, 1514, 1639, 1688, 1690, 1763, 2171, 3020, 3040, 3063, 3076, 3093, 3118, 3128, 3141, 3141, 3164, 3186, 3196, 3242, 3456, 3461, 3524, 3586, 3661, 3833
Zero-point energy: 9.232 eV
Entropy at 298.15 K (vibrations below 60 cm^-1 counted as 60): 658.8 J/(mol K)
Rotational constants (GHz): 0.323, 0.228, 0.171